Bonds broken and formed (computed, gas phase, 298.15 K, bond dissociation enthalpies in kJ/mol, machine-learned potential, ±1.8 kJ/mol)

propanal (CCC=O) + hydrogen peroxide (OO) → water (O) + O=CCCO
Broken: H-C in propanal (CCC=O) 425.4, O-O in hydrogen peroxide (OO) 209.5
Formed: H-O in water (O) 496.4, C-O in O=CCCO 400.4
ΔH = 634.9 - 896.8 = -261.9 kJ/mol